## Computed deprotonation enthalpies (gas phase, 298.15 K, from a machine-learned potential, ±2 kJ/mol)

### C#CCC(CCN)=NC

| ion formed | atom | deprotonation enthalpy (kJ/mol) |
| --- | --- | --- |
| [C-]#CCC(CCN)=NC | C | 1552.0 |
| C#CCC(CC[NH-])=NC | N | 1617.8 |

### N#CCNC(=O)NCC(=O)O

| ion formed | atom | deprotonation enthalpy (kJ/mol) |
| --- | --- | --- |
| N#CC[N-]C(=O)NCC(=O)O | N | 1369.6 |
| N#CCNC(=O)NCC(=O)[O-] | O | 1371.3 |
| N#CCNC(=O)[N-]CC(=O)O | N | 1386.0 |
| N#CCNC(=O)N[CH-]C(=O)O | C | 1442.6 |
| N#C[CH-]NC(=O)NCC(=O)O | C | 1512.2 |

### CC(CN)c1cc(F)c2ccccc2c1

| ion formed | atom | deprotonation enthalpy (kJ/mol) |
| --- | --- | --- |
| CC(C[NH-])c1cc(F)c2ccccc2c1 | N | 1619.5 |

### CC(=O)NC(F)CCCO

| ion formed | atom | deprotonation enthalpy (kJ/mol) |
| --- | --- | --- |
| CC(=O)[N-]C(F)CCCO | N | 1432.4 |
| [CH2-]C(=O)NC(F)CCCO | C | 1507.3 |